**Computed bond dissociation enthalpy by substituent (gas phase, 298.15 K, from a machine-learned potential, ±0.02 eV)**

substituent      molecule               product                        bond dissociation enthalpy (eV)
carboxymethyl    CC(CC(=O)O)c1ccccc1    CC(CC(=O)O)c1[c]cccc1 + [H]    4.844
benzyl           CC(Cc1ccccc1)c1ccccc1  CC(Cc1ccccc1)c1[c]cccc1 + [H]  4.846
cyanomethyl      CC(CC#N)c1ccccc1       CC(CC#N)c1[c]cccc1 + [H]       4.852
2-hydroxyethyl   CC(CCO)c1ccccc1        CC(CCO)c1[c]cccc1 + [H]        4.864
acetoxy          CC(=O)OC(C)c1ccccc1    CC(=O)OC(C)c1[c]cccc1 + [H]    4.876
amino            CC(N)c1ccccc1          CC(N)c1[c]cccc1 + [H]          4.877
dimethylamino    CC(c1ccccc1)N(C)C      CC(c1[c]cccc1)N(C)C + [H]      4.881
methoxycarbonyl  COC(=O)C(C)c1ccccc1    COC(=O)C(C)c1[c]cccc1 + [H]    4.891